# Reaction energies, computed (gas phase, 298.15 K, machine-learned potential, ±3 kJ/mol)

reaction	heat of reaction (kJ/mol)
FN1CCOCC1 + chlorine, ClCl = FN1CCOC(Cl)C1 + hydrogen chloride, Cl	-129
N#CC1CN(N)CCO1 + water, O = NC(=O)C1CN(N)CCO1	-98
N#CN1CCOC(O)C1 + water, O = NC(=O)N1CCOC(O)C1	-133
NC(=O)C1CNCCO1 + chlorine, ClCl = NC(=O)C1CNC(Cl)CO1 + hydrogen chloride, Cl	-144
NC(=O)N1CCOCC1 + water, O = ammonia, N + O=C(O)N1CCOCC1	-8
NC1CN(F)CCO1 + chlorine, ClCl = NC1(Cl)CN(F)CCO1 + hydrogen chloride, Cl	-133